Relaxed molecules, computed positions (Å). Atoms in the order of the SMILES, hydrogens last

**C/[N+]([O-])=C\CC#N**

13
C/[N+]([O-])=C\CC#N
C -1.028 1.185 -0.057
N 0.177 0.899 -0.861
O 0.353 1.640 -1.873
C 0.995 -0.060 -0.514
C 0.777 -0.911 0.700
C -0.281 -1.914 0.524
N -1.135 -2.680 0.379
H -0.733 1.644 0.884
H -1.612 1.880 -0.646
H -1.586 0.271 0.128
H 1.840 -0.207 -1.167
H 1.703 -1.434 0.926
H 0.530 -0.313 1.578

**CC(=O)NC[C@@H](F)CO**

19
CC(=O)NC[C@@H](F)CO
C 0.647 1.835 1.961
C -0.061 0.701 1.269
O -0.165 -0.402 1.794
N -0.567 0.972 0.046
C -1.251 -0.030 -0.744
C -0.332 -0.795 -1.672
F 0.226 0.116 -2.574
C 0.807 -1.518 -0.975
O 0.314 -2.461 -0.057
H 1.708 1.598 2.016
H 0.270 1.906 2.978
H 0.520 2.790 1.457
H -0.368 1.861 -0.372
H -1.733 -0.729 -0.063
H -2.020 0.463 -1.336
H -0.924 -1.508 -2.248
H 1.393 -2.046 -1.724
H 1.460 -0.782 -0.496
H 0.072 -1.969 0.741